## Calculated conformers (isolated molecules, atoms numbered as in the SMILES, hydrogens last, from a machine-learned potential, ±0.1 kcal/mol)

### OCC1=C[C@@H]1c1ccncc1

conformer: shape, ΔE (kcal/mol)
1: H12-O1-C2-C3 -57°; O1-C2-C3-C4 0°; C4-C5-C6-C7 -29°, 0.00
2: H12-O1-C2-C3 57°; O1-C2-C3-C4 -1°; C4-C5-C6-C7 154°, 0.03
3: H12-O1-C2-C3 -58°; O1-C2-C3-C4 -139°; C4-C5-C6-C7 155°, 0.49
4: H12-O1-C2-C3 52°; O1-C2-C3-C4 124°; C4-C5-C6-C7 144°, 0.51
5: H12-O1-C2-C3 -49°; O1-C2-C3-C4 144°; C4-C5-C6-C7 -27°, 0.79

### OCC1C=C1

1: H6-O1-C2-C3 -56°; O1-C2-C3-C4 89°, 0.00
2: H6-O1-C2-C3 39°; O1-C2-C3-C4 -38°, 0.17
3: H6-O1-C2-C3 -170°; O1-C2-C3-C4 -146°, 0.63
4: H6-O1-C2-C3 -61°; O1-C2-C3-C4 -82°, 0.66
5: H6-O1-C2-C3 180°; O1-C2-C3-C4 -29°, 1.24

11
OCC1C=C1 conformer 1, 0.00 kcal/mol
O 0.473 -0.959 -1.831
C 0.331 -1.013 -0.417
C 0.440 0.344 0.223
C -0.781 1.214 0.400
C -0.323 0.668 1.480
H -0.185 -0.346 -2.165
H -0.623 -1.470 -0.136
H 1.134 -1.664 -0.075
H 1.398 0.830 0.055
H -1.489 1.864 -0.078
H -0.374 0.533 2.543

11
OCC1C=C1 conformer 2, 0.17 kcal/mol
O 0.276 -1.770 0.153
C 0.995 -0.654 -0.331
C 0.283 0.664 -0.097
C -1.209 0.778 -0.238
C -0.755 0.799 0.977
H -0.654 -1.626 -0.039
H 1.209 -0.765 -1.399
H 1.948 -0.653 0.198
H 0.897 1.526 -0.347
H -2.046 0.828 -0.910
H -0.943 0.872 2.032

11
OCC1C=C1 conformer 3, 0.63 kcal/mol
O -0.177 1.597 1.183
C -0.408 0.934 -0.058
C -0.283 -0.543 0.175
C 0.267 -1.449 -0.893
C 1.056 -1.221 0.107
H -0.404 2.522 1.078
H 0.326 1.245 -0.807
H -1.409 1.171 -0.431
H -1.027 -0.937 0.864
H 0.070 -1.938 -1.828
H 1.989 -1.380 0.611

11
OCC1C=C1 conformer 4, 0.66 kcal/mol
O -0.822 -1.856 -0.431
C -0.575 -0.800 0.491
C -0.159 0.479 -0.187
C 1.265 0.696 -0.612
C 0.884 1.380 0.419
H -1.533 -1.581 -1.013
H 0.230 -1.151 1.134
H -1.459 -0.629 1.114
H -0.949 0.936 -0.784
H 2.024 0.428 -1.321
H 1.096 2.097 1.188

### OC[C@@H]1C=C1c1ccc(C(F)(F)F)cc1

1: H16-O1-C2-C3 173°; O1-C2-C3-C4 143°; C4-C5-C6-C7 6°; C8-C9-C10-F11 151°, 0.00
2: H16-O1-C2-C3 -68°; O1-C2-C3-C4 141°; C4-C5-C6-C7 -8°; C8-C9-C10-F11 32°, 0.61
3: H16-O1-C2-C3 -68°; O1-C2-C3-C4 140°; C4-C5-C6-C7 -9°; C8-C9-C10-F11 88°, 0.63
4: H16-O1-C2-C3 56°; O1-C2-C3-C4 -88°; C4-C5-C6-C7 -3°; C8-C9-C10-F11 151°, 0.73
5: H16-O1-C2-C3 47°; O1-C2-C3-C4 24°; C4-C5-C6-C7 179°; C8-C9-C10-F11 153°, 0.92

### OC[C@@H]1C=C1c1ccccc1

1: H12-O1-C2-C3 173°; O1-C2-C3-C4 144°; C4-C5-C6-C7 5°, 0.00
2: H12-O1-C2-C3 -64°; O1-C2-C3-C4 141°; C4-C5-C6-C7 -9°, 0.05
3: H12-O1-C2-C3 55°; O1-C2-C3-C4 -87°; C4-C5-C6-C7 -2°, 0.24
4: H12-O1-C2-C3 -172°; O1-C2-C3-C4 -83°; C4-C5-C6-C7 177°, 0.95
5: H12-O1-C2-C3 -57°; O1-C2-C3-C4 -79°; C4-C5-C6-C7 -1°, 0.96

### OCCC1=CC1

1: H7-O1-C2-C3 -53°; O1-C2-C3-C4 64°; C2-C3-C4-C5 5°, 0.00
2: H7-O1-C2-C3 54°; O1-C2-C3-C4 -64°; C2-C3-C4-C5 110°, 0.07
3: H7-O1-C2-C3 -180°; O1-C2-C3-C4 -180°; C2-C3-C4-C5 0°, 0.87
4: H7-O1-C2-C3 65°; O1-C2-C3-C4 179°; C2-C3-C4-C5 0°, 1.07
5: H7-O1-C2-C3 -180°; O1-C2-C3-C4 -176°; C2-C3-C4-C5 -122°, 1.18

14
OCCC1=CC1 conformer 1, 0.00 kcal/mol
O 0.028 -2.181 0.689
C -0.782 -1.119 1.158
C -0.085 0.226 1.038
C 0.182 0.575 -0.372
C 0.064 0.317 -1.638
C 0.844 1.561 -1.296
H 0.314 -1.954 -0.199
H -0.995 -1.341 2.202
H -1.733 -1.088 0.617
H -0.699 1.009 1.490
H 0.857 0.204 1.589
H -0.303 -0.300 -2.436
H 0.384 2.533 -1.447
H 1.925 1.558 -1.395

14
OCCC1=CC1 conformer 2, 0.07 kcal/mol
O 0.406 -2.112 0.517
C -0.701 -1.291 0.837
C -1.058 -0.340 -0.300
C 0.047 0.610 -0.543
C 1.021 1.069 -1.261
C 0.850 1.720 0.090
H 1.129 -1.540 0.248
H -0.510 -0.717 1.749
H -1.530 -1.967 1.029
H -1.262 -0.915 -1.203
H -1.959 0.212 -0.028
H 1.590 1.065 -2.171
H 0.421 2.715 0.152
H 1.556 1.490 0.884

14
OCCC1=CC1 conformer 3, 0.87 kcal/mol
O -0.268 0.889 -2.656
C -0.583 0.746 -1.279
C 0.468 -0.153 -0.668
C 0.236 -0.373 0.772
C -0.454 -0.175 1.850
C 0.757 -1.059 2.004
H -0.920 1.463 -3.060
H -1.572 0.299 -1.148
H -0.577 1.715 -0.773
H 0.475 -1.113 -1.188
H 1.456 0.286 -0.817
H -1.286 0.275 2.357
H 0.624 -2.132 2.112
H 1.644 -0.669 2.495

14
OCCC1=CC1 conformer 4, 1.07 kcal/mol
O 0.023 -2.695 -1.043
C 0.471 -1.531 -0.369
C -0.565 -0.420 -0.385
C -0.101 0.776 0.345
C 0.803 1.396 1.035
C -0.462 2.172 0.773
H -0.087 -2.481 -1.971
H 1.411 -1.168 -0.792
H 0.666 -1.838 0.656
H -0.797 -0.137 -1.417
H -1.498 -0.780 0.052
H 1.770 1.419 1.499
H -0.454 2.973 0.038
H -1.178 2.314 1.578

### OCCC1=C[C@@H]1C1CCC1

1: H11-O1-C2-C3 58°; O1-C2-C3-C4 -66°; C2-C3-C4-C5 105°; C5-C6-C7-C8 -22°, 0.00
2: H11-O1-C2-C3 54°; O1-C2-C3-C4 -64°; C2-C3-C4-C5 111°; C5-C6-C7-C8 -157°, 0.29
3: H11-O1-C2-C3 -53°; O1-C2-C3-C4 64°; C2-C3-C4-C5 10°; C5-C6-C7-C8 83°, 0.63
4: H11-O1-C2-C3 54°; O1-C2-C3-C4 -64°; C2-C3-C4-C5 -5°; C5-C6-C7-C8 -142°, 0.77
5: H11-O1-C2-C3 178°; O1-C2-C3-C4 176°; C2-C3-C4-C5 121°; C5-C6-C7-C8 80°, 1.57